Computed conformers (isolated molecules, atoms numbered as in the SMILES, hydrogens last, machine-learned potential, ±0.1 kcal/mol)

CC(=O)OCNC(=O)OCS:

conformer: shape | relative energy (kcal/mol)
1: C1-C2-O4-C5 -179°; C2-O4-C5-N6 69°; O4-C5-N6-C7 86°; C5-N6-C7-O8 11°; N6-C7-O9-C10 179° | 0.00
2: C1-C2-O4-C5 -180°; C2-O4-C5-N6 69°; O4-C5-N6-C7 89°; C5-N6-C7-O8 9°; N6-C7-O9-C10 -175° | 0.11
3: C1-C2-O4-C5 180°; C2-O4-C5-N6 70°; O4-C5-N6-C7 81°; C5-N6-C7-O8 -169°; N6-C7-O9-C10 176° | 1.38
4: C1-C2-O4-C5 -180°; C2-O4-C5-N6 -69°; O4-C5-N6-C7 -89°; C5-N6-C7-O8 -9°; N6-C7-O9-C10 178° | 2.62
5: C1-C2-O4-C5 179°; C2-O4-C5-N6 69°; O4-C5-N6-C7 87°; C5-N6-C7-O8 9°; N6-C7-O9-C10 -179° | 2.72

CC(=O)C[C@@](N)(C#N)Cc1ccc(N)cc1:

1: C1-C2-C4-C5 -168°; C2-C4-C5-N6 -63°; C4-C5-N6-H22 65°; C4-C5-C9-C10 -54°; C5-C9-C10-C11 -79°; hydrogen bond N6-H···O3 2.16 Å | 0.00
2: C1-C2-C4-C5 -117°; C2-C4-C5-N6 -69°; C4-C5-N6-H22 52°; C4-C5-C9-C10 177°; C5-C9-C10-C11 -91°; hydrogen bond N6-H···O3 2.16 Å | 0.01
3: C1-C2-C4-C5 167°; C2-C4-C5-N6 66°; C4-C5-N6-H22 175°; C4-C5-C9-C10 -46°; C5-C9-C10-C11 101°; hydrogen bond N6-H···O3 2.23 Å | 0.35
4: C1-C2-C4-C5 -167°; C2-C4-C5-N6 -63°; C4-C5-N6-H22 179°; C4-C5-C9-C10 49°; C5-C9-C10-C11 74°; hydrogen bond N6-H···O3 2.15 Å | 1.23
5: C1-C2-C4-C5 172°; C2-C4-C5-N6 -176°; C4-C5-N6-H22 -176°; C4-C5-C9-C10 176°; C5-C9-C10-C11 -95° | 1.54

CN(C)[C@@H]1C[C@@]1(N)OC(F)(F)F:

1: C1-N2-C4-C5 -78°; C5-C6-N7-H22 -59°; C5-C6-O8-C9 156°; C6-O8-C9-F10 -158° | 0.00
2: C1-N2-C4-C5 -76°; C5-C6-N7-H22 61°; C5-C6-O8-C9 -68°; C6-O8-C9-F10 -41°; hydrogen bond N7-H···N2 2.28 Å | 0.02
3: C1-N2-C4-C5 -79°; C5-C6-N7-H22 -8°; C5-C6-O8-C9 138°; C6-O8-C9-F10 41° | 1.60
4: C1-N2-C4-C5 -79°; C5-C6-N7-H22 -150°; C5-C6-O8-C9 -86°; C6-O8-C9-F10 159° | 1.95

CP(C)[C@@H]1C[C@@H]2CC[C@H](N)C[C@H]2C1:

1: C1-P2-C4-C5 -167°; C8-C9-N10-H29 -59°; C5 on C6 equatorial; N10 on C9 axial; C13 on C12 equatorial | 0.00
2: C1-P2-C4-C5 77°; C8-C9-N10-H29 60°; C5 on C6 equatorial; N10 on C9 axial; C13 on C12 equatorial | 0.21
3: C1-P2-C4-C5 76°; C8-C9-N10-H29 -58°; C5 on C6 equatorial; N10 on C9 axial; C13 on C12 equatorial | 0.94
4: C1-P2-C4-C5 76°; C8-C9-N10-H29 179°; C5 on C6 equatorial; N10 on C9 axial; C13 on C12 equatorial | 1.03
5: C1-P2-C4-C5 -167°; C8-C9-N10-H29 68° | 4.70

CP(C)[C@@H]1C[C@H]2CC[C@@H](N)C[C@@H]2C1:

1: C1-P2-C4-C5 -75°; C8-C9-N10-H29 -178°; C5 on C6 equatorial; N10 on C9 axial; C13 on C12 equatorial | 0.00
2: C1-P2-C4-C5 -176°; C8-C9-N10-H29 -178°; C5 on C6 equatorial; N10 on C9 axial; C13 on C12 equatorial | 0.81
3: C1-P2-C4-C5 45°; C8-C9-N10-H29 -178°; C5 on C6 equatorial; N10 on C9 axial; C13 on C12 equatorial | 0.97
4: C1-P2-C4-C5 -56°; C8-C9-N10-H29 58°; C5 on C6 equatorial; N10 on C9 axial; C13 on C12 equatorial | 1.75
5: C1-P2-C4-C5 67°; C8-C9-N10-H29 -178°; C5 on C6 equatorial; N10 on C9 axial; C13 on C12 equatorial | 1.95

CP(C)[C@@H]1C[C@H]2CC[C@@H](N)C[C@H]2C1:

1: C1-P2-C4-C5 -175°; C8-C9-N10-H29 -61°; C5 on C6 axial; N10 on C9 equatorial; C13 on C12 equatorial | 0.00
2: C1-P2-C4-C5 -174°; C8-C9-N10-H29 179°; C5 on C6 axial; N10 on C9 equatorial; C13 on C12 equatorial | 0.40
3: C1-P2-C4-C5 68°; C8-C9-N10-H29 -61°; C5 on C6 axial; N10 on C9 equatorial; C13 on C12 equatorial | 1.28
4: C1-P2-C4-C5 -56°; C8-C9-N10-H29 179°; C5 on C6 axial; N10 on C9 equatorial; C13 on C12 equatorial | 1.43
5: C1-P2-C4-C5 -172°; C8-C9-N10-H29 -67° | 3.64